**Conformers, computed (gas phase, atoms numbered as in the SMILES, hydrogens last, ±0.4 kJ/mol)**

**O=C1N[C@H](C2CC2)[C@@H]1c1ccc(Cl)cc1**

| conformer | shape | ΔE (kJ/mol) |
| --- | --- | --- |
| 1 | N3-C4-C5-C6 90°; C4-C8-C9-C10 -103° | 0.00 |
| 2 | N3-C4-C5-C6 39°; C4-C8-C9-C10 73° | 2.87 |
| 3 | N3-C4-C5-C6 -145°; C4-C8-C9-C10 -98° | 19.42 |

**O=C1N[C@H](C2CC2)[C@H]1c1ccc([N+](=O)[O-])cc1**

| conformer | shape | ΔE (kJ/mol) |
| --- | --- | --- |
| 1 | N3-C4-C5-C6 88°; C4-C8-C9-C10 -49°; C11-C12-N13-O14 -178° | 0.00 |
| 2 | N3-C4-C5-C6 37°; C4-C8-C9-C10 -43°; C11-C12-N13-O14 -179° | 2.37 |
| 3 | N3-C4-C5-C6 -35°; C4-C8-C9-C10 -111°; C11-C12-N13-O14 179° | 3.05 |
| 4 | N3-C4-C5-C6 -139°; C4-C8-C9-C10 -42°; C11-C12-N13-O14 1° | 4.28 |

**O=C1N[C@H](C2CC2)[C@@H]1c1ccc([N+](=O)[O-])cc1**

| conformer | shape | ΔE (kJ/mol) |
| --- | --- | --- |
| 1 | N3-C4-C5-C6 161°; C4-C8-C9-C10 -104°; C11-C12-N13-O14 2° | 0.00 |
| 2 | N3-C4-C5-C6 160°; C4-C8-C9-C10 71°; C11-C12-N13-O14 -2° | 0.09 |

**O=C1N[C@H](C2CCC2)[C@H]1CO**

| conformer | shape | ΔE (kJ/mol) |
| --- | --- | --- |
| 1 | N3-C4-C5-C6 -179°; C4-C9-C10-O11 52°; C9-C10-O11-H24 71° | 0.00 |
| 2 | N3-C4-C5-C6 78°; C4-C9-C10-O11 164°; C9-C10-O11-H24 -51° | 0.40 |
| 3 | N3-C4-C5-C6 -56°; C4-C9-C10-O11 52°; C9-C10-O11-H24 71° | 2.47 |
| 4 | N3-C4-C5-C6 -49°; C4-C9-C10-O11 -71°; C9-C10-O11-H24 -178° | 5.34 |

**O=C1N[C@H](C2CCC2)[C@H]1F**

| conformer | shape | ΔE (kJ/mol) |
| --- | --- | --- |
| 1 | N3-C4-C5-C6 -48° | 0.00 |
| 2 | N3-C4-C5-C6 76° | 0.49 |
| 3 | N3-C4-C5-C6 -55° | 2.72 |
| 4 | N3-C4-C5-C6 59° | 4.17 |

**O=C1N[C@H](C2CCC2)[C@@H]1F**

| conformer | shape | ΔE (kJ/mol) |
| --- | --- | --- |
| 1 | N3-C4-C5-C6 180° | 0.00 |
| 2 | N3-C4-C5-C6 176° | 2.36 |
| 3 | N3-C4-C5-C6 -38° | 4.25 |
| 4 | N3-C4-C5-C6 -54° | 5.64 |